Reaction enthalpies from bond strengths (computed, isolated molecules, 298.15 K, bond dissociation enthalpies in kcal/mol, from a machine-learned potential, ±0.5 kcal/mol)

O=C(CO)NO + hydrogen sulfide (S) -> ONS + O=CCO
Broken: N-C in O=C(CO)NO 78.9, S-H in hydrogen sulfide (S) 90.9
Formed: N-S in ONS 49.5, C-H in O=CCO 91.5
ΔH = 169.8 - 141.0 = 28.8 kcal/mol

CC(=O)NCNCN + water (O) -> CC(=O)NO + CNCN
Broken: N-C in CC(=O)NCNCN 91.8, O-H in water (O) 118.6
Formed: N-O in CC(=O)NO 70.3, C-H in CNCN 92.6
ΔH = 210.4 - 162.9 = 47.5 kcal/mol

CN=CCC(=O)O + chloromethane (CCl) -> CCC=NC + O=C(O)Cl
Broken: C-C in CN=CCC(=O)O 80.8, C-Cl in chloromethane (CCl) 83.6
Formed: C-C in CCC=NC 78.4, C-Cl in O=C(O)Cl 84.1
ΔH = 164.4 - 162.5 = 1.9 kcal/mol